**Computed bond strengths of NC(=O)COCC(=O)O (gas phase, 298.15 K, ±0.02 eV)**

bond	radicals formed	bond dissociation enthalpy (eV)
C-O	NC(=O)C[O] + [CH2]C(=O)O	3.424
C-O	[CH2]C(N)=O + [O]CC(=O)O	3.641
C-C	N[C]=O + [CH2]OCC(=O)O	3.722
C-C	[CH2]OCC(N)=O + O=[C]O	3.797
C-H	NC(=O)CO[CH]C(=O)O + [H]	3.838
C-H	NC(=O)[CH]OCC(=O)O + [H]	3.941
C-N	[NH2] + O=[C]COCC(=O)O	4.363
C-O	NC(=O)COC[C]=O + [OH]	4.732
O-H	NC(=O)COCC([O])=O + [H]	4.840
N-H	[NH]C(=O)COCC(=O)O + [H]	5.039